Computed conformers (gas phase, atoms numbered as in the SMILES, hydrogens last, ±0.1 kcal/mol):

C=C(CO)CO/C=C\Cc1ccccc1

| conformer | shape | energy above the lowest (kcal/mol) |
| --- | --- | --- |
| 1 | C1-C2-C3-O4 -115°; C2-C3-O4-H20 -48°; C1-C2-C5-O6 120°; C2-C5-O6-C7 -74°; C5-O6-C7-C8 167° | 0.00 |
| 2 | C1-C2-C3-O4 107°; C2-C3-O4-H20 53°; C1-C2-C5-O6 -125°; C2-C5-O6-C7 -168°; C5-O6-C7-C8 -155° | 0.39 |
| 3 | C1-C2-C3-O4 -119°; C2-C3-O4-H20 64°; C1-C2-C5-O6 -124°; C2-C5-O6-C7 68°; C5-O6-C7-C8 -159° | 0.57 |
| 4 | C1-C2-C3-O4 -120°; C2-C3-O4-H20 62°; C1-C2-C5-O6 1°; C2-C5-O6-C7 -179°; C5-O6-C7-C8 -169° | 0.90 |
| 5 | C1-C2-C3-O4 120°; C2-C3-O4-H20 -65°; C1-C2-C5-O6 122°; C2-C5-O6-C7 164°; C5-O6-C7-C8 164° | 0.93 |

C=C(CO)CO/C=C\OC(C)=O

| conformer | shape | energy above the lowest (kcal/mol) |
| --- | --- | --- |
| 1 | C1-C2-C3-O4 -104°; C2-C3-O4-H17 -53°; C1-C2-C5-O6 123°; C2-C5-O6-C7 -81°; C5-O6-C7-C8 140° | 0.00 |
| 2 | C1-C2-C3-O4 106°; C2-C3-O4-H17 52°; C1-C2-C5-O6 -130°; C2-C5-O6-C7 -171°; C5-O6-C7-C8 158° | 0.96 |
| 3 | C1-C2-C3-O4 -117°; C2-C3-O4-H17 63°; C1-C2-C5-O6 -121°; C2-C5-O6-C7 -167°; C5-O6-C7-C8 -162° | 2.20 |
| 4 | C1-C2-C3-O4 5°; C2-C3-O4-H17 70°; C1-C2-C5-O6 -123°; C2-C5-O6-C7 -175°; C5-O6-C7-C8 -175° | 2.45 |
| 5 | C1-C2-C3-O4 -118°; C2-C3-O4-H17 61°; C1-C2-C5-O6 1°; C2-C5-O6-C7 -180°; C5-O6-C7-C8 -2° | 2.52 |